Conformers of NC(=O)N1C[C@H]2CCCN[C@H](Cl)C[C@H]21 (calculated, isolated molecules, atoms numbered as in the SMILES, hydrogens last, from a machine-learned potential, ±0.1 kcal/mol)

conformer: shape, ΔE (kcal/mol)
- 1: H15-N1-C2-O3 -159°; N1-C2-N4-C5 153°, 0.00
- 2: H15-N1-C2-O3 17°; N1-C2-N4-C5 -30°, 0.48
- 3: H15-N1-C2-O3 17°; N1-C2-N4-C5 -33°, 3.60
- 4: H15-N1-C2-O3 -163°; N1-C2-N4-C5 151°, 3.92
- 5: H15-N1-C2-O3 -15°; N1-C2-N4-C5 -34°, 4.20